Calculated bonds broken and formed (isolated molecules, 298.15 K, bond dissociation enthalpies in kcal/mol, ±0.6 kcal/mol)

CC(=O)c1ncccc1P(C)C + ClCl → CC(=O)c1nc(Cl)ccc1P(C)C + Cl
Broken: C-H in CC(=O)c1ncccc1P(C)C 107.6, Cl-Cl in ClCl 57.8
Formed: C-Cl in CC(=O)c1nc(Cl)ccc1P(C)C 93.1, H-Cl in Cl 103.0
ΔH = 165.4 - 196.1 = -30.7 kcal/mol